Electron affinities of radicals, calculated (isolated molecules, 298.15 K, machine-learned potential, ±2 kJ/mol)

radical	anion	electron affinity (kJ/mol)
[O]Cc1ccc(Br)s1	[O-]Cc1ccc(Br)s1	245
[O]Cc1ccc(CCl)s1	[O-]Cc1ccc(CCl)s1	239